Calculated positions (Å), relaxed molecules. Atoms in the order of the SMILES, hydrogens last

20
C5H10NO3P
C 1.186 -2.142 0.229
O 0.486 -1.696 -0.947
P 0.197 -0.162 -1.115
C -0.639 -0.126 -2.685
O 1.328 0.758 -0.973
O -0.932 0.092 -0.012
C -1.024 1.365 0.627
C 0.015 1.509 1.732
C -0.087 0.427 2.710
N -0.168 -0.447 3.462
H 0.581 -1.965 1.115
H 1.352 -3.205 0.098
H 2.138 -1.623 0.312
H 0.073 -0.368 -3.470
H -1.458 -0.840 -2.696
H -1.023 0.877 -2.854
H -0.878 2.168 -0.095
H -2.031 1.420 1.032
H 1.010 1.496 1.288
H -0.127 2.463 2.241

Bonds of each atom but hydrogen, with their lengths:
C1: O2 1.439, H11 1.087, H12 1.084, H13 1.087
O2: C1 1.439, P3 1.570
P3: O2 1.570, C4 1.779, O5 1.465, O6 1.599
C4: P3 1.779, H14 1.087, H15 1.087, H16 1.087
O5: P3 1.465
O6: P3 1.599, C7 1.427
C7: O6 1.427, C8 1.524, H17 1.090, H18 1.087
C8: C7 1.524, C9 1.462, H19 1.090, H20 1.091
C9: C8 1.462, N10 1.156
N10: C9 1.156

Double bond: P3=O5
Triple bond: C9#N10

SMILES: CO[P@](C)(=O)OCCC#N

---

23
C6H12N2O3
C 0.173 -3.045 2.033
C 0.341 -1.633 1.535
O 0.805 -0.742 2.233
N -0.047 -1.409 0.256
C 0.193 -0.134 -0.371
C -0.878 0.887 0.054
C -0.793 2.248 -0.626
N 0.610 2.679 -0.747
C 0.245 -0.354 -1.878
O -0.141 -1.370 -2.396
O 0.753 0.653 -2.579
H 1.157 -3.506 2.096
H -0.246 -3.014 3.034
H -0.460 -3.647 1.386
H -0.326 -2.159 -0.354
H 1.168 0.229 -0.043
H -1.862 0.455 -0.135
H -0.771 0.996 1.133
H -1.407 2.959 -0.070
H -1.195 2.188 -1.637
H 0.661 3.619 -1.114
H 1.055 2.694 0.163
H 0.958 1.407 -1.972

Bonds of each atom but hydrogen, with their lengths:
C1: C2 1.507, H12 1.088, H13 1.086, H14 1.087
C2: C1 1.507, O3 1.223, N4 1.355
O3: C2 1.223
N4: C2 1.355, C5 1.441, H15 1.006
C5: N4 1.441, C6 1.540, C9 1.524, H16 1.091
C6: C5 1.540, C7 1.524, H17 1.091, H18 1.090
C7: C6 1.524, N8 1.473, H19 1.092, H20 1.090
N8: C7 1.473, H21 1.010, H22 1.013
C9: C5 1.524, O10 1.204, O11 1.328
O10: C9 1.204
O11: C9 1.328, H23 0.989

Double bonds: C2=O3, C9=O10

SMILES: CC(=O)N[C@H](CCN)C(=O)O

---

26
C11H10F3NS
C -0.397 5.789 2.779
S 0.332 5.280 1.225
N -0.016 3.636 1.324
C 0.349 2.900 0.335
C 0.089 1.479 0.353
C 0.454 0.681 -0.667
C 0.250 -0.763 -0.761
C 0.716 -1.437 -1.892
C 0.555 -2.809 -2.029
C -0.078 -3.528 -1.024
C -0.299 -5.002 -1.176
F -0.233 -5.640 -0.002
F 0.602 -5.564 -1.988
F -1.508 -5.270 -1.693
C -0.554 -2.874 0.111
C -0.390 -1.506 0.240
H -0.236 6.863 2.855
H -1.462 5.580 2.784
H 0.093 5.288 3.608
H 0.860 3.306 -0.543
H -0.412 1.099 1.233
H 0.955 1.137 -1.515
H 1.214 -0.878 -2.673
H 0.925 -3.317 -2.907
H -1.043 -3.439 0.892
H -0.762 -1.014 1.128

Bonds of each atom but hydrogen, with their lengths:
C1: S2 1.790, H17 1.089, H18 1.085, H19 1.086
S2: C1 1.790, N3 1.683
N3: S2 1.683, C4 1.286
C4: N3 1.286, C5 1.445, H20 1.094
C5: C4 1.445, C6 1.346, H21 1.082
C6: C5 1.346, C7 1.461, H22 1.085
C7: C6 1.461, C8 1.397, C16 1.401
C8: C7 1.397, C9 1.388, H23 1.082
C9: C8 1.388, C10 1.388, H24 1.080
C10: C9 1.388, C11 1.498, C15 1.394
C11: C10 1.498, F12 1.338, F13 1.337, F14 1.342
F12: C11 1.338
F13: C11 1.337
F14: C11 1.342
C15: C10 1.394, C16 1.384, H25 1.081
C16: C7 1.401, C15 1.384, H26 1.081

Double bonds: N3=C4, C5=C6
Aromatic bonds: C7:C8, C7:C16, C8:C9, C9:C10, C10:C15, C15:C16

SMILES: CS/N=C/C=C/c1ccc(C(F)(F)F)cc1

---

23
C9H9F3S2
F -0.520 -3.660 -1.067
C -0.650 -2.544 -0.336
C -1.708 -1.694 -0.595
C -1.833 -0.537 0.169
C -0.913 -0.240 1.172
C -1.007 1.049 1.925
S 0.223 2.288 1.377
S -0.233 2.553 -0.586
C 0.767 1.291 -1.417
C 2.241 1.589 -1.354
F 2.927 0.538 -1.884
F 2.538 2.677 -2.105
C 0.139 -1.127 1.409
C 0.280 -2.285 0.658
H -2.413 -1.937 -1.376
H -2.649 0.145 -0.025
H -0.777 0.915 2.983
H -1.997 1.490 1.837
H 0.570 0.312 -0.989
H 0.454 1.297 -2.462
H 2.608 1.760 -0.342
H 0.865 -0.899 2.178
H 1.090 -2.979 0.830

Bonds of each atom but hydrogen, with their lengths:
F1: C2 1.340
C2: F1 1.340, C3 1.382, C14 1.386
C3: C2 1.382, C4 1.392, H15 1.080
C4: C3 1.392, C5 1.393, H16 1.081
C5: C4 1.393, C6 1.496, C13 1.396
C6: C5 1.496, S7 1.830, H17 1.091, H18 1.087
S7: C6 1.830, S8 2.033
S8: S7 2.033, C9 1.812
C9: S8 1.812, C10 1.505, H19 1.086, H20 1.091
C10: C9 1.505, F11 1.362, F12 1.355, H21 1.090
F11: C10 1.362
F12: C10 1.355
C13: C5 1.396, C14 1.387, H22 1.082
C14: C2 1.386, C13 1.387, H23 1.080

Aromatic bonds: C2:C3, C2:C14, C3:C4, C4:C5, C5:C13, C13:C14

SMILES: Fc1ccc(CSSCC(F)F)cc1

---

22
C8H8F4OSi
F 3.069 -1.987 2.339
C 2.145 -1.143 1.855
C 2.558 0.087 1.369
C 1.598 0.956 0.873
C 0.248 0.598 0.858
C -0.767 1.531 0.265
O -0.640 1.630 -1.159
Si -0.627 0.397 -2.213
C -2.322 -0.513 -2.152
F -2.370 -1.538 -3.024
F -3.361 0.291 -2.439
F -2.573 -1.036 -0.929
C -0.129 -0.646 1.355
C 0.819 -1.530 1.862
H 3.606 0.346 1.391
H 1.897 1.922 0.488
H -0.632 2.542 0.642
H -1.775 1.201 0.515
H -0.491 0.967 -3.555
H 0.375 -0.641 -1.929
H -1.172 -0.934 1.340
H 0.544 -2.499 2.251

Bonds of each atom but hydrogen, with their lengths:
F1: C2 1.342
C2: F1 1.342, C3 1.386, C14 1.381
C3: C2 1.386, C4 1.387, H15 1.080
C4: C3 1.387, C5 1.397, H16 1.082
C5: C4 1.397, C6 1.501, C13 1.392
C6: C5 1.501, O7 1.433, H17 1.087, H18 1.090
O7: C6 1.433, Si8 1.622
Si8: O7 1.622, C9 1.925, H19 1.464, H20 1.470
C9: Si8 1.925, F10 1.347, F11 1.345, F12 1.354
F10: C9 1.347
F11: C9 1.345
F12: C9 1.354
C13: C5 1.392, C14 1.392, H21 1.082
C14: C2 1.381, C13 1.392, H22 1.080

Aromatic bonds: C2:C3, C2:C14, C3:C4, C4:C5, C5:C13, C13:C14

SMILES: Fc1ccc(CO[SiH2]C(F)(F)F)cc1

---

23
C5H13O4P
C 0.585 2.727 -0.419
O 1.401 1.610 -0.728
C 1.987 1.019 0.408
C 1.013 0.210 1.234
O 0.525 -0.912 0.489
P -0.808 -0.789 -0.377
C -0.309 -0.867 -2.080
O -1.641 0.349 0.018
O -1.461 -2.217 -0.189
C -2.062 -2.518 1.075
H 0.325 3.195 -1.365
H -0.333 2.427 0.088
H 1.137 3.446 0.195
H 2.440 1.785 1.050
H 2.776 0.365 0.039
H 1.525 -0.200 2.103
H 0.171 0.814 1.566
H 0.284 -1.762 -2.254
H -1.196 -0.888 -2.708
H 0.282 0.019 -2.297
H -1.294 -2.612 1.841
H -2.578 -3.464 0.955
H -2.769 -1.739 1.351

Bonds of each atom but hydrogen, with their lengths:
C1: O2 1.417, H11 1.087, H12 1.091, H13 1.095
O2: C1 1.417, C3 1.408
C3: O2 1.408, C4 1.512, H14 1.097, H15 1.089
C4: C3 1.512, O5 1.432, H16 1.089, H17 1.088
O5: C4 1.432, P6 1.594
P6: O5 1.594, C7 1.776, O8 1.465, O9 1.581
C7: P6 1.776, H18 1.088, H19 1.087, H20 1.087
O8: P6 1.465
O9: P6 1.581, C10 1.432
C10: O9 1.432, H21 1.089, H22 1.084, H23 1.088

Double bond: P6=O8

SMILES: COCCO[P@](C)(=O)OC